Tautomeric equilibria (calculated, gas phase, 298.15 K, from a machine-learned potential, ±1.9 kJ/mol)

| tautomer A | tautomer B | ΔH (A to B) (kJ/mol) | ΔG (A to B) (kJ/mol) | B at equilibrium (%) |
| --- | --- | --- | --- | --- |
| COC1C=C(O)N(N)CC1 | COC1CCN(N)C(=O)C1 | -83.0 | -87.7 | >99 |
| COC1C=C(O)N(O)CC1 | COC1CCN(O)C(=O)C1 | -91.3 | -92.2 | >99 |
| COC1C=C(O)N(OC)CC1 | COC1CCN(OC)C(=O)C1 | -73.2 | -74.4 | >99 |
| COC1C=C(O)N([N+](=O)[O-])CC1 | COC1CCN([N+](=O)[O-])C(=O)C1 | -52.2 | -54.4 | >99 |
| COC1CCN=C(O)C1 | COC1CCNC(=O)C1 | -40.6 | -41.2 | >99 |
| COC1C=C(O)NCC1 | COC1CCNC(=O)C1 | -84.4 | -85.0 | >99 |
| CON1CCC(C#N)C=C1O | CON1CCC(C#N)CC1=O | -72.1 | -73.5 | >99 |